Conformers of CC(C)(C)[C@H]1OCC[C@@H]2S[C@H](S)N[C@H]12, calculated (gas phase, atoms numbered as in the SMILES, hydrogens last, from a machine-learned potential, ±0.004 eV)

conformer	shape	energy above the lowest (eV)
1	C1-C2-C5-O6 -55°; S10-C11-S12-H31 167°	0.000
2	C1-C2-C5-O6 -55°; S10-C11-S12-H31 -38°	0.023
3	C1-C2-C5-O6 -54°; S10-C11-S12-H31 -58°	0.071
4	C1-C2-C5-O6 151°; S10-C11-S12-H31 -37°; C2 on C5 axial; S10 on C9 equatorial; N13 on C14 axial	0.103